## Enthalpies of isomers (computed, gas phase, 298.15 K, ±0.2 kcal/mol)

### C5H6BrN

{"isomer": "N#CC/C=C\\CBr", "enthalpy_above_the_lowest_of_these_kcal_per_mol": 2.1}
{"isomer": "N#CC/C=C/CBr", "enthalpy_above_the_lowest_of_these_kcal_per_mol": 0.0}

### C6H9F

{"isomer": "CC/C=C\\C=C\\F", "enthalpy_above_the_lowest_of_these_kcal_per_mol": 1.5}
{"isomer": "CC/C=C\\C=C/F", "enthalpy_above_the_lowest_of_these_kcal_per_mol": 1.2}
{"isomer": "CC/C=C/C=C/F", "enthalpy_above_the_lowest_of_these_kcal_per_mol": 0.5}
{"isomer": "CC/C=C/C=C\\F", "enthalpy_above_the_lowest_of_these_kcal_per_mol": 0.0}

### C11H21NO2

{"isomer": "COC[C@@]1(OC)CC[C@H]2NCC[C@@H]2C1", "enthalpy_above_the_lowest_of_these_kcal_per_mol": 2.0}
{"isomer": "COC[C@@]1(OC)CC[C@@H]2NCC[C@@H]2C1", "enthalpy_above_the_lowest_of_these_kcal_per_mol": 1.2}
{"isomer": "COC[C@@]1(OC)CC[C@@H]2NCC[C@H]2C1", "enthalpy_above_the_lowest_of_these_kcal_per_mol": 1.0}
{"isomer": "COC[C@@]1(OC)CC[C@H]2NCC[C@H]2C1", "enthalpy_above_the_lowest_of_these_kcal_per_mol": 0.0}

### C15H26N2O3S

{"isomer": "O=C(O)[C@@H]1CC[C@@H]2CCCN[C@]21[C@@H](O)N1CCCSCC1", "enthalpy_above_the_lowest_of_these_kcal_per_mol": 6.6}
{"isomer": "O=C(O)[C@@H]1CC[C@H]2CCCN[C@@]21[C@@H](O)N1CCCSCC1", "enthalpy_above_the_lowest_of_these_kcal_per_mol": 5.4}
{"isomer": "O=C(O)[C@@H]1CC[C@@H]2CCCN[C@@]21[C@@H](O)N1CCCSCC1", "enthalpy_above_the_lowest_of_these_kcal_per_mol": 1.9}
{"isomer": "O=C(O)[C@@H]1CC[C@@H]2CCCN[C@@]21[C@H](O)N1CCCSCC1", "enthalpy_above_the_lowest_of_these_kcal_per_mol": 0.0}

### C15H24N2S

{"isomer": "c1snnc1C[C@@]12CCCCCC[C@@H]1CCCC2", "enthalpy_above_the_lowest_of_these_kcal_per_mol": 0.2}
{"isomer": "c1snnc1C[C@@]12CCCCCC[C@H]1CCCC2", "enthalpy_above_the_lowest_of_these_kcal_per_mol": 0.0}

### C5H9NO

{"isomer": "C/C=C\\NC(C)=O", "enthalpy_above_the_lowest_of_these_kcal_per_mol": 0.2}
{"isomer": "C/C=C/NC(C)=O", "enthalpy_above_the_lowest_of_these_kcal_per_mol": 0.0}